Calculated bonds broken and formed (isolated molecules, 298.15 K, bond dissociation enthalpies in kJ/mol, ±1.7 kJ/mol):

C=CB(O)O + hydrogen peroxide, OO -> water, O + C=C(O)B(O)O
Broken: H-C in C=CB(O)O 430.6, O-O in hydrogen peroxide, OO 209.5
Formed: H-O in water, O 496.4, C-O in C=C(O)B(O)O 436.8
ΔH = 640.1 - 933.2 = -293.1 kJ/mol

C=CBr + chloromethane, CCl -> CC=CBr + hydrogen chloride, Cl
Broken: C-H in C=CBr 460.6, C-Cl in chloromethane, CCl 349.7
Formed: C-C in CC=CBr 423.7, H-Cl in hydrogen chloride, Cl 431.1
ΔH = 810.3 - 854.8 = -44.5 kJ/mol

propene, C=CC + ammonia, N -> C=C(C)N + hydrogen, [H][H]
Broken: C-H in propene, C=CC 450.4, N-H in ammonia, N 448.6
Formed: C-N in C=C(C)N 422.8, H-H in hydrogen, [H][H] 435.4
ΔH = 899.0 - 858.2 = 40.8 kJ/mol

acrylonitrile, C=CC#N + hydrogen bromide, Br -> C=CBr + hydrogen cyanide, C#N
Broken: C-C in acrylonitrile, C=CC#N 548.9, Br-H in hydrogen bromide, Br 364.7
Formed: C-Br in C=CBr 333.9, C-H in hydrogen cyanide, C#N 528.3
ΔH = 913.6 - 862.2 = 51.4 kJ/mol

acrylic acid, C=CC(=O)O + chlorine, ClCl -> vinyl chloride, C=CCl + O=C(O)Cl
Broken: C-C in acrylic acid, C=CC(=O)O 434.8, Cl-Cl in chlorine, ClCl 242.0
Formed: C-Cl in vinyl chloride, C=CCl 396.0, C-Cl in O=C(O)Cl 352.0
ΔH = 676.8 - 748.0 = -71.2 kJ/mol

1,3-butadiene, C=CC=C + methane, C -> isoprene, C=CC(=C)C + hydrogen, [H][H]
Broken: C-H in 1,3-butadiene, C=CC=C 424.1, C-H in methane, C 438.0
Formed: C-C in isoprene, C=CC(=C)C 387.3, H-H in hydrogen, [H][H] 435.4
ΔH = 862.1 - 822.7 = 39.4 kJ/mol